Enthalpies of homolysis of FC(F)(F)c1ccc2ccc(C(F)(F)F)nc2c1 (computed, isolated molecules, 298.15 K, machine-learned potential, ±0.03 eV)

bond	radicals formed	enthalpy of homolysis (eV)
C-F	[F] + F[C](F)c1ccc2ccc(C(F)(F)F)nc2c1	5.087
C-F	F[C](F)c1ccc2ccc(C(F)(F)F)cc2n1 + [F]	5.080
C-H	FC(F)(F)c1[c]c2nc(C(F)(F)F)ccc2cc1 + [H]	5.072
C-H	FC(F)(F)c1ccc2c[c]c(C(F)(F)F)nc2c1 + [H]	4.975
C-H	FC(F)(F)c1[c]cc2ccc(C(F)(F)F)nc2c1 + [H]	4.972
C-H	FC(F)(F)c1c[c]c2ccc(C(F)(F)F)nc2c1 + [H]	4.933
C-H	FC(F)(F)c1ccc2[c]cc(C(F)(F)F)nc2c1 + [H]	4.917
C-C	F[C](F)F + FC(F)(F)c1ccc2cc[c]cc2n1	4.758
C-C	FC(F)(F)c1ccc2cc[c]nc2c1 + F[C](F)F	4.443